Electron affinities of radicals (calculated, gas phase, 298.15 K, ±0.6 kcal/mol):

| radical | anion | electron affinity (kcal/mol) |
| --- | --- | --- |
| O=C1C=C(c2ccc(F)cc2)C=C[N]1 | O=c1cc(-c2ccc(F)cc2)cc[n-]1 | 67.6 |
| C1CCC23OCCC[N]C2C3OC1 | C1CCC23OCCC[N-]C2C3OC1 | 19.7 |
| [NH]c1ccc(C=[O+][O-])cc1 | [NH-]c1ccc(C=[O+][O-])cc1 | 61.6 |